## Conformers, calculated (gas phase, atoms numbered as in the SMILES, hydrogens last, from a machine-learned potential, ±0.1 kcal/mol)

### C=C/C=C(\SC)C(=O)F

conformer: shape | ΔE (kcal/mol)
- 1: C1-C2-C3-C4 -176°; C3-C4-S5-C6 -129°; C3-C4-C7-O8 -175° | 0.00
- 2: C1-C2-C3-C4 176°; C3-C4-S5-C6 127°; C3-C4-C7-O8 -11° | 0.99
- 3: C1-C2-C3-C4 -29°; C3-C4-S5-C6 -142°; C3-C4-C7-O8 -163° | 3.79
- 4: C1-C2-C3-C4 -30°; C3-C4-S5-C6 -137°; C3-C4-C7-O8 23° | 4.82

### O=C[C@H](Cl)/C=C/CCl

- 1: O1-C2-C3-Cl4 131°; C2-C3-C5-C6 -124°; C5-C6-C7-Cl8 121° | 0.00
- 2: O1-C2-C3-Cl4 -128°; C2-C3-C5-C6 -118°; C5-C6-C7-Cl8 119° | 0.05
- 3: O1-C2-C3-Cl4 -125°; C2-C3-C5-C6 -119°; C5-C6-C7-Cl8 -117° | 0.09
- 4: O1-C2-C3-Cl4 129°; C2-C3-C5-C6 -132°; C5-C6-C7-Cl8 -122° | 0.12
- 5: O1-C2-C3-Cl4 146°; C2-C3-C5-C6 128°; C5-C6-C7-Cl8 -120° | 0.61

### O=C[C@H](Cl)/C=C\CCl

- 1: O1-C2-C3-Cl4 -138°; C2-C3-C5-C6 -90°; C5-C6-C7-Cl8 -111° | 0.00
- 2: O1-C2-C3-Cl4 129°; C2-C3-C5-C6 -154°; C5-C6-C7-Cl8 104° | 0.13
- 3: O1-C2-C3-Cl4 -125°; C2-C3-C5-C6 -124°; C5-C6-C7-Cl8 112° | 0.44
- 4: O1-C2-C3-Cl4 -131°; C2-C3-C5-C6 -78°; C5-C6-C7-Cl8 120° | 0.72
- 5: O1-C2-C3-Cl4 -130°; C2-C3-C5-C6 -90°; C5-C6-C7-Cl8 122° | 0.79

### COC[N@]1C[C@@H]1C(C)(C)C

- 1: C1-O2-C3-N4 64°; O2-C3-N4-C5 145°; C5-C6-C7-C8 83° | 0.00
- 2: C1-O2-C3-N4 -67°; O2-C3-N4-C5 -104°; C5-C6-C7-C8 89° | 0.48
- 3: C1-O2-C3-N4 64°; O2-C3-N4-C5 -114°; C5-C6-C7-C8 -153° | 1.37
- 4: C1-O2-C3-N4 173°; O2-C3-N4-C5 144°; C5-C6-C7-C8 83° | 1.97

### CCOCN1CC[C@H]2O[C@H](C#Cc3ccc(F)nn3)CCO[C@H]2C1

- 1: C1-C2-O3-C4 103°; C2-O3-C4-N5 -67°; O3-C4-N5-C6 169°; C4 on N5 equatorial; O9 on C8 axial; O22 on C23 equatorial | 0.00
- 2: C1-C2-O3-C4 83°; C2-O3-C4-N5 109°; O3-C4-N5-C6 -65°; C4 on N5 equatorial; O9 on C8 axial; O22 on C23 equatorial | 0.40
- 3: C1-C2-O3-C4 180°; C2-O3-C4-N5 -177°; O3-C4-N5-C6 67°; C4 on N5 equatorial; O9 on C8 axial; O22 on C23 equatorial | 1.06
- 4: C1-C2-O3-C4 -180°; C2-O3-C4-N5 175°; O3-C4-N5-C6 169°; C4 on N5 equatorial; O9 on C8 axial; O22 on C23 equatorial | 1.14
- 5: C1-C2-O3-C4 -178°; C2-O3-C4-N5 -179°; O3-C4-N5-C6 68°; C4 on N5 axial; O9 on C8 axial; O22 on C23 equatorial | 1.70

### CCOCN1CC[C@H]2O[C@H](C#Cc3ccc(F)nn3)CCO[C@@H]2C1

- 1: C1-C2-O3-C4 -102°; C2-O3-C4-N5 67°; O3-C4-N5-C6 -169°; C4 on N5 equatorial; O9 on C8 equatorial; O22 on C23 equatorial | 0.00
- 2: C1-C2-O3-C4 105°; C2-O3-C4-N5 -67°; O3-C4-N5-C6 -68°; C4 on N5 equatorial; O9 on C8 equatorial; O22 on C23 equatorial | 0.31
- 3: C1-C2-O3-C4 180°; C2-O3-C4-N5 180°; O3-C4-N5-C6 -67°; C4 on N5 axial; O9 on C8 equatorial; O22 on C23 equatorial | 1.31
- 4: C1-C2-O3-C4 180°; C2-O3-C4-N5 -180°; O3-C4-N5-C6 -67°; C4 on N5 axial; O9 on C8 equatorial; O22 on C23 equatorial | 2.21
- 5: C1-C2-O3-C4 180°; C2-O3-C4-N5 -179°; O3-C4-N5-C6 -68°; C4 on N5 axial; O9 on C8 equatorial; O22 on C23 equatorial | 2.76